Computed conformers (gas phase, atoms numbered as in the SMILES, hydrogens last, from a machine-learned potential, ±0.4 kJ/mol)

C#C[C@H]1C[C@H]2CCO[C@H]2[C@H](C[C@@]2(O)CCC[C@H]2C)[C@H]1S(N)(=O)=O:

| conformer | shape | ΔE (kJ/mol) |
| --- | --- | --- |
| 1 | C9-C10-C11-C12 73°; C10-C11-C12-O13 -79°; C11-C12-O13-H37 64°; C10-C19-S20-N21 156°; C19-S20-N21-H49 134°; C2 on C3 axial; C6 on C5 axial; O8 on C9 equatorial; C11 on C10 equatorial; S20 on C19 equatorial; hydrogen bond O13-H···O8 1.79 Å | 0.00 |
| 2 | C9-C10-C11-C12 67°; C10-C11-C12-O13 -68°; C11-C12-O13-H37 73°; C10-C19-S20-N21 165°; C19-S20-N21-H49 134°; hydrogen bond O13-H···O8 1.87 Å | 4.89 |
| 3 | C9-C10-C11-C12 -49°; C10-C11-C12-O13 -42°; C11-C12-O13-H37 -60°; C10-C19-S20-N21 168°; C19-S20-N21-H49 135°; hydrogen bond O13-H···O22 1.92 Å | 7.85 |
| 4 | C9-C10-C11-C12 77°; C10-C11-C12-O13 -81°; C11-C12-O13-H37 60°; C10-C19-S20-N21 88°; C19-S20-N21-H49 95°; hydrogen bond O13-H···O8 1.80 Å | 10.85 |
| 5 | C9-C10-C11-C12 66°; C10-C11-C12-O13 -68°; C11-C12-O13-H37 72°; C10-C19-S20-N21 -79°; C19-S20-N21-H49 -121°; hydrogen bond O13-H···O8 1.85 Å | 10.91 |

C#C[C@H]1C[C@H]2CCO[C@@H]2[C@H](C[C@@]2(O)CCC[C@H]2C)[C@@H]1S(N)(=O)=O:

| conformer | shape | ΔE (kJ/mol) |
| --- | --- | --- |
| 1 | C9-C10-C11-C12 73°; C10-C11-C12-O13 -77°; C11-C12-O13-H37 62°; C10-C19-S20-N21 150°; C19-S20-N21-H49 94°; C2 on C3 equatorial; C6 on C5 equatorial; O8 on C9 equatorial; C11 on C10 axial; S20 on C19 equatorial; hydrogen bond O13-H···O8 1.79 Å | 0.00 |
| 2 | C9-C10-C11-C12 77°; C10-C11-C12-O13 -78°; C11-C12-O13-H37 59°; C10-C19-S20-N21 -95°; C19-S20-N21-H49 -101°; C2 on C3 equatorial; C6 on C5 equatorial; O8 on C9 equatorial; C11 on C10 axial; S20 on C19 equatorial; hydrogen bond O13-H···O8 1.79 Å | 5.69 |

C#C[C@H]1C[C@H]2CS[C@H](Cl)N[C@H]2CC[C@H]1S:

| conformer | shape | ΔE (kJ/mol) |
| --- | --- | --- |
| 1 | C13-C14-S15-H31 -174° | 0.00 |
| 2 | C13-C14-S15-H31 179° | 3.31 |
| 3 | C13-C14-S15-H31 173°; C4 on C5 axial; Cl9 on C8 axial; C12 on C11 equatorial | 7.36 |
| 4 | C13-C14-S15-H31 74° | 9.05 |
| 5 | C13-C14-S15-H31 -65° | 10.67 |

C#C[C@H]1C[C@H]2CS[C@@H](Cl)N[C@@H]2CC[C@@H]1S:

| conformer | shape | ΔE (kJ/mol) |
| --- | --- | --- |
| 1 | C13-C14-S15-H31 -178°; C4 on C5 equatorial; Cl9 on C8 axial; C12 on C11 equatorial | 0.00 |
| 2 | C13-C14-S15-H31 -54°; C4 on C5 equatorial; Cl9 on C8 axial; C12 on C11 equatorial | 5.60 |
| 3 | C13-C14-S15-H31 48°; C4 on C5 equatorial; Cl9 on C8 axial; C12 on C11 equatorial | 7.13 |
| 4 | C13-C14-S15-H31 175°; C4 on C5 equatorial; Cl9 on C8 axial; C12 on C11 equatorial | 10.15 |
| 5 | C13-C14-S15-H31 -178°; C4 on C5 equatorial; Cl9 on C8 axial; C12 on C11 equatorial | 12.88 |